**Computed bond strengths (isolated molecules, 298.15 K, ±0.02 eV)**

CCCNc1cccc(C=O)c1:

bond: radicals formed; bond dissociation enthalpy (eV)
C-N: [CH2]CC + [NH]c1cccc(C=O)c1; 3.245
C-C: [CH2]C + [CH2]Nc1cccc(C=O)c1; 3.498
N-H: CCC[N]c1cccc(C=O)c1 + [H]; 3.872
C-C: [CH3] + [CH2]CNc1cccc(C=O)c1; 3.902
C-H: CCCNc1cccc([C]=O)c1 + [H]; 3.949
C-H: CC[CH]Nc1cccc(C=O)c1 + [H]; 3.963
C-H: C[CH]CNc1cccc(C=O)c1 + [H]; 4.299
C-C: CCCNc1c[c]ccc1 + [CH]=O; 4.324
C-H: [CH2]CCNc1cccc(C=O)c1 + [H]; 4.389
C-N: CCC[NH] + O=Cc1c[c]ccc1; 4.401
C-H: CCCNc1c[c]cc(C=O)c1 + [H]; 4.887
C-H: CCCNc1[c]ccc(C=O)c1 + [H]; 4.906
C-H: CCCNc1[c]c(C=O)ccc1 + [H]; 4.944
C-H: CCCNc1cc[c]c(C=O)c1 + [H]; 4.964

CCCNc1cccc(CC)c1:

C-N: [CH2]CC + CCc1cccc([NH])c1; 3.161
C-C: [CH2]c1cccc(NCCC)c1 + [CH3]; 3.355
C-C: [CH2]C + [CH2]Nc1cccc(CC)c1; 3.472
N-H: CCC[N]c1cccc(CC)c1 + [H]; 3.807
C-H: C[CH]c1cccc(NCCC)c1 + [H]; 3.814
C-C: [CH3] + [CH2]CNc1cccc(CC)c1; 3.897
C-H: CC[CH]Nc1cccc(CC)c1 + [H]; 3.947
C-H: C[CH]CNc1cccc(CC)c1 + [H]; 4.295
C-N: CCC[NH] + CCc1c[c]ccc1; 4.338
C-H: [CH2]CCNc1cccc(CC)c1 + [H]; 4.372
C-H: [CH2]Cc1cccc(NCCC)c1 + [H]; 4.406
C-C: CCCNc1c[c]ccc1 + [CH2]C; 4.412
C-H: CCCNc1c[c]cc(CC)c1 + [H]; 4.863
C-H: CCCNc1[c]c(CC)ccc1 + [H]; 4.877
C-H: CCCNc1[c]ccc(CC)c1 + [H]; 4.890
C-H: CCCNc1cc[c]c(CC)c1 + [H]; 4.925

CCCNc1cccc(CN)c1:

C-N: [CH2]CC + [NH]c1cccc(CN)c1; 3.158
C-N: [CH2]c1cccc(NCCC)c1 + [NH2]; 3.171
C-C: [CH2]C + [CH2]Nc1cccc(CN)c1; 3.468
C-H: CCCNc1cccc([CH]N)c1 + [H]; 3.497
N-H: CCC[N]c1cccc(CN)c1 + [H]; 3.822
C-C: [CH3] + [CH2]CNc1cccc(CN)c1; 3.895
C-H: CC[CH]Nc1cccc(CN)c1 + [H]; 3.943
C-C: CCCNc1c[c]ccc1 + [CH2]N; 4.115
C-H: C[CH]CNc1cccc(CN)c1 + [H]; 4.296
C-N: CCC[NH] + NCc1c[c]ccc1; 4.348
N-H: CCCNc1cccc(C[NH])c1 + [H]; 4.349
C-H: [CH2]CCNc1cccc(CN)c1 + [H]; 4.375
C-H: CCCNc1c[c]cc(CN)c1 + [H]; 4.865
C-H: CCCNc1[c]c(CN)ccc1 + [H]; 4.872
C-H: CCCNc1[c]ccc(CN)c1 + [H]; 4.896
C-H: CCCNc1cc[c]c(CN)c1 + [H]; 4.923

CCCNc1cccc(Cl)c1:

C-N: [CH2]CC + [NH]c1cccc(Cl)c1; 3.224
C-C: [CH2]C + [CH2]Nc1cccc(Cl)c1; 3.492
N-H: CCC[N]c1cccc(Cl)c1 + [H]; 3.853
C-C: [CH3] + [CH2]CNc1cccc(Cl)c1; 3.904
C-H: CC[CH]Nc1cccc(Cl)c1 + [H]; 3.956
C-Cl: CCCNc1c[c]ccc1 + [Cl]; 4.214
C-H: C[CH]CNc1cccc(Cl)c1 + [H]; 4.298
C-N: CCC[NH] + Clc1c[c]ccc1; 4.380
C-H: [CH2]CCNc1cccc(Cl)c1 + [H]; 4.380
C-H: CCCNc1c[c]cc(Cl)c1 + [H]; 4.881
C-H: CCCNc1[c]ccc(Cl)c1 + [H]; 4.916
C-H: CCCNc1[c]c(Cl)ccc1 + [H]; 4.957
C-H: CCCNc1cc[c]c(Cl)c1 + [H]; 5.010

CCCNc1cccc(F)c1:

C-N: [CH2]CC + [NH]c1cccc(F)c1; 3.222
C-C: [CH2]C + [CH2]Nc1cccc(F)c1; 3.487
N-H: CCC[N]c1cccc(F)c1 + [H]; 3.849
C-C: [CH3] + [CH2]CNc1cccc(F)c1; 3.911
C-H: CC[CH]Nc1cccc(F)c1 + [H]; 3.953
C-H: C[CH]CNc1cccc(F)c1 + [H]; 4.298
C-H: [CH2]CCNc1cccc(F)c1 + [H]; 4.374
C-N: CCC[NH] + Fc1c[c]ccc1; 4.384
C-H: CCCNc1c[c]cc(F)c1 + [H]; 4.887
C-H: CCCNc1[c]ccc(F)c1 + [H]; 4.930
C-H: CCCNc1[c]c(F)ccc1 + [H]; 4.999
C-H: CCCNc1cc[c]c(F)c1 + [H]; 5.041
C-F: CCCNc1c[c]ccc1 + [F]; 5.500

CCCNc1cccc(NC(C)=O)c1:

C-N: [CH2]CC + CC(=O)Nc1cccc([NH])c1; 3.202
C-C: [CH2]C + [CH2]Nc1cccc(NC(C)=O)c1; 3.474
C-N: CCCNc1cccc([NH])c1 + C[C]=O; 3.601
C-C: CCCNc1cccc(N[C]=O)c1 + [CH3]; 3.796
N-H: CCC[N]c1cccc(NC(C)=O)c1 + [H]; 3.838
C-C: [CH3] + [CH2]CNc1cccc(NC(C)=O)c1; 3.894
C-H: CC[CH]Nc1cccc(NC(C)=O)c1 + [H]; 3.940
N-H: CCCNc1cccc([N]C(C)=O)c1 + [H]; 4.142
C-H: [CH2]C(=O)Nc1cccc(NCCC)c1 + [H]; 4.241
C-H: C[CH]CNc1cccc(NC(C)=O)c1 + [H]; 4.290
C-H: [CH2]CCNc1cccc(NC(C)=O)c1 + [H]; 4.369
C-N: CCC[NH] + CC(=O)Nc1c[c]ccc1; 4.381
C-N: CCCNc1c[c]ccc1 + CC([NH])=O; 4.773
C-H: CCCNc1c[c]cc(NC(C)=O)c1 + [H]; 4.877
C-H: CCCNc1[c]ccc(NC(C)=O)c1 + [H]; 4.915
C-H: CCCNc1[c]c(NC(C)=O)ccc1 + [H]; 4.929
C-H: CCCNc1cc[c]c(NC(C)=O)c1 + [H]; 4.946

CCCNc1cccc(O)c1:

C-N: [CH2]CC + [NH]c1cccc(O)c1; 3.170
C-C: [CH2]C + [CH2]Nc1cccc(O)c1; 3.471
O-H: CCCNc1cccc([O])c1 + [H]; 3.748
N-H: CCC[N]c1cccc(O)c1 + [H]; 3.821
C-C: [CH3] + [CH2]CNc1cccc(O)c1; 3.891
C-H: CC[CH]Nc1cccc(O)c1 + [H]; 3.971
C-H: C[CH]CNc1cccc(O)c1 + [H]; 4.296
C-N: CCC[NH] + Oc1c[c]ccc1; 4.360
C-H: [CH2]CCNc1cccc(O)c1 + [H]; 4.365
C-O: CCCNc1c[c]ccc1 + [OH]; 4.830
C-H: CCCNc1c[c]cc(O)c1 + [H]; 4.874
C-H: CCCNc1[c]ccc(O)c1 + [H]; 4.922
C-H: CCCNc1[c]c(O)ccc1 + [H]; 4.924
C-H: CCCNc1cc[c]c(O)c1 + [H]; 4.953

CCCNc1cccc(OC(C)=O)c1:

C-N: [CH2]CC + CC(=O)Oc1cccc([NH])c1; 3.206
C-O: CCCNc1cccc([O])c1 + C[C]=O; 3.260
C-C: [CH2]C + [CH2]Nc1cccc(OC(C)=O)c1; 3.497
N-H: CCC[N]c1cccc(OC(C)=O)c1 + [H]; 3.840
C-C: [CH3] + [CH2]CNc1cccc(OC(C)=O)c1; 3.905
C-H: CC[CH]Nc1cccc(OC(C)=O)c1 + [H]; 3.969
C-C: CCCNc1cccc(O[C]=O)c1 + [CH3]; 4.018
C-H: [CH2]C(=O)Oc1cccc(NCCC)c1 + [H]; 4.269
C-H: C[CH]CNc1cccc(OC(C)=O)c1 + [H]; 4.319
C-O: CCCNc1c[c]ccc1 + CC([O])=O; 4.341
C-H: [CH2]CCNc1cccc(OC(C)=O)c1 + [H]; 4.378
C-N: CCC[NH] + CC(=O)Oc1c[c]ccc1; 4.381
C-H: CCCNc1c[c]cc(OC(C)=O)c1 + [H]; 4.879
C-H: CCCNc1[c]c(OC(C)=O)ccc1 + [H]; 4.883
C-H: CCCNc1[c]ccc(OC(C)=O)c1 + [H]; 4.930
C-H: CCCNc1cc[c]c(OC(C)=O)c1 + [H]; 4.988